# Geometry and vibrations of CP(C)[C@@H]1O[C@@H]1c1ccc(Cl)cc1, C10H12ClOP, computed (gas phase, Å, at the energy minimum)

25
CP(C)[C@@H]1O[C@@H]1c1ccc(Cl)cc1 C10H12ClOP
H 1.056 -1.455 2.290
C -1.371 0.695 3.219
C -0.126 -1.661 -0.104
C 0.476 0.657 -3.536
H -0.433 0.283 -4.005
H -3.035 1.302 2.016
C 1.972 1.057 -1.201
H 1.314 0.018 -3.818
C -0.219 -0.074 3.313
O -0.983 -1.755 -1.235
P 0.238 0.725 -1.715
C -0.584 -0.841 1.047
H 0.347 -2.599 0.167
H 0.358 -0.071 4.225
H 2.042 1.014 -0.115
H 2.675 0.345 -1.636
C 0.165 -0.845 2.222
Cl -1.865 1.653 4.575
H 0.994 -1.654 -1.985
C -2.139 0.702 2.062
C -1.740 -0.068 0.977
C 0.276 -1.080 -1.401
H -2.324 -0.075 0.069
H 0.658 1.665 -3.910
H 2.250 2.061 -1.519

Frequencies (harmonic, cm-1): 20, 38, 54, 101, 144, 172, 198, 204, 213, 257, 282, 305, 347, 366, 415, 444, 505, 549, 636, 654, 689, 710, 728, 743, 808, 828, 840, 854, 872, 889, 926, 936, 964, 969, 987, 1035, 1065, 1118, 1120, 1135, 1192, 1217, 1270, 1311, 1316, 1321, 1331, 1342, 1414, 1453, 1467, 1469, 1478, 1482, 1534, 1622, 1649, 3024, 3027, 3070, 3112, 3114, 3122, 3127, 3129, 3174, 3206, 3213, 3220
Zero-point energy: 122.3 kcal/mol
Entropy at 298.15 K (vibrations below 60 cm^-1 counted as 60): 487.7 J/(mol K)
Rotational constants (GHz): 1.317, 0.294, 0.279